Tautomeric equilibria, calculated (isolated molecules, 298.15 K, machine-learned potential, ±0.02 eV):

tautomer A        tautomer B        ΔH (A to B) (eV)  ΔG (A to B) (eV)  B at equilibrium (%)
CSC(=N)C(O)OC=CO  CSC(N)C(=O)OCC=O  -0.959            -0.980            >99
CSC(=N)C(O)OCC=O  CSC(N)C(=O)OCC=O  -0.770            -0.766            >99
CSC(N)=C(O)OCC=O  CSC(N)C(=O)OCC=O  -1.004            -0.985            >99
CSC(N)C(=O)OC=CO  CSC(N)C(=O)OCC=O  -0.357            -0.330            >99